Calculated conformers (isolated molecules, atoms numbered as in the SMILES, hydrogens last, from a machine-learned potential, ±0.4 kJ/mol)

O=C(O[C@H]1Cc2ncncc21)[C@@]1(O)COCCC[C@@H]1C(F)(F)F

| conformer | shape | ΔE (kJ/mol) |
| --- | --- | --- |
| 1 | O1-C2-O3-C4 0°; C2-O3-C4-C5 75°; O1-C2-C12-O13 -11°; C2-C12-O13-H29 3°; C18-C19-C20-F21 -50°; hydrogen bond O13-H···O1 2.02 Å | 0.0 |
| 2 | O1-C2-O3-C4 5°; C2-O3-C4-C5 -170°; O1-C2-C12-O13 5°; C2-C12-O13-H29 -13°; C18-C19-C20-F21 52°; hydrogen bond O13-H···O1 2.03 Å | 7.5 |
| 3 | O1-C2-O3-C4 -1°; C2-O3-C4-C5 -168°; O1-C2-C12-O13 172°; C2-C12-O13-H29 -30°; C18-C19-C20-F21 71° | 7.7 |
| 4 | O1-C2-O3-C4 -4°; C2-O3-C4-C5 77°; O1-C2-C12-O13 175°; C2-C12-O13-H29 152°; C18-C19-C20-F21 -49°; hydrogen bond O13-H···O15 2.13 Å | 9.8 |

O=C(O[C@H]1Cc2scnc2CCS1)[C@H]1CCC[C@H](CCO)N1

| conformer | shape | ΔE (kJ/mol) |
| --- | --- | --- |
| 1 | O1-C2-O3-C4 -3°; C2-O3-C4-C5 86°; O1-C2-C14-C15 -140°; C17-C18-C19-C20 67°; C18-C19-C20-O21 63°; C2 on C14 equatorial; C19 on C18 axial | 0.0 |
| 2 | O1-C2-O3-C4 1°; C2-O3-C4-C5 82°; O1-C2-C14-C15 -93°; C17-C18-C19-C20 60°; C18-C19-C20-O21 -79°; C2 on C14 equatorial; C19 on C18 axial | 1.1 |
| 3 | O1-C2-O3-C4 0°; C2-O3-C4-C5 83°; O1-C2-C14-C15 94°; C17-C18-C19-C20 62°; C18-C19-C20-O21 -81°; C2 on C14 equatorial; C19 on C18 axial | 2.5 |
| 4 | O1-C2-O3-C4 2°; C2-O3-C4-C5 -62°; O1-C2-C14-C15 -88°; C17-C18-C19-C20 170°; C18-C19-C20-O21 -66°; C2 on C14 equatorial; C19 on C18 axial | 2.6 |
| 5 | O1-C2-O3-C4 -4°; C2-O3-C4-C5 144°; O1-C2-C14-C15 79°; C17-C18-C19-C20 -58°; C18-C19-C20-O21 -66°; hydrogen bond O21-H···N22 1.95 Å | 3.3 |

O=C(O[C@H]1Cc2scnc2CCS1)[C@H]1CCC[C@@H](CCO)N1

| conformer | shape | ΔE (kJ/mol) |
| --- | --- | --- |
| 1 | O1-C2-O3-C4 0°; C2-O3-C4-C5 166°; O1-C2-C14-C15 53°; C17-C18-C19-C20 59°; C18-C19-C20-O21 66°; C2 on C14 equatorial; C19 on C18 equatorial; hydrogen bond O21-H···N22 2.08 Å | 0.0 |
| 2 | O1-C2-O3-C4 4°; C2-O3-C4-C5 70°; O1-C2-C14-C15 18°; C17-C18-C19-C20 56°; C18-C19-C20-O21 62°; C2 on C14 equatorial; C19 on C18 equatorial; hydrogen bond O21-H···N22 2.01 Å | 0.2 |
| 3 | O1-C2-O3-C4 6°; C2-O3-C4-C5 70°; O1-C2-C14-C15 -134°; C17-C18-C19-C20 -164°; C18-C19-C20-O21 -65°; C2 on C14 equatorial; C19 on C18 equatorial; hydrogen bond N22-H···O21 2.14 Å | 4.4 |
| 4 | O1-C2-O3-C4 1°; C2-O3-C4-C5 82°; O1-C2-C14-C15 -94°; C17-C18-C19-C20 47°; C18-C19-C20-O21 57°; C2 on C14 equatorial; C19 on C18 equatorial; hydrogen bond N22-H···O21 2.19 Å | 17.2 |
| 5 | O1-C2-O3-C4 6°; C2-O3-C4-C5 -68°; O1-C2-C14-C15 -94°; C17-C18-C19-C20 -63°; C18-C19-C20-O21 -174°; C2 on C14 equatorial; C19 on C18 equatorial | 18.2 |

O=C(O[C@H]1Cc2scnc2CCS1)[C@@H]1CCC[C@H](CCO)N1

| conformer | shape | ΔE (kJ/mol) |
| --- | --- | --- |
| 1 | O1-C2-O3-C4 -10°; C2-O3-C4-C5 162°; O1-C2-C14-C15 -88°; C17-C18-C19-C20 176°; C18-C19-C20-O21 69°; C2 on C14 equatorial; C19 on C18 equatorial; hydrogen bond O21-H···N22 2.00 Å | 0.0 |
| 2 | O1-C2-O3-C4 6°; C2-O3-C4-C5 72°; O1-C2-C14-C15 -3°; C17-C18-C19-C20 82°; C18-C19-C20-O21 -67°; C2 on C14 equatorial; C19 on C18 equatorial | 7.2 |
| 3 | O1-C2-O3-C4 7°; C2-O3-C4-C5 69°; O1-C2-C14-C15 150°; C17-C18-C19-C20 69°; C18-C19-C20-O21 61°; C2 on C14 equatorial; C19 on C18 equatorial | 11.3 |
| 4 | O1-C2-O3-C4 -5°; C2-O3-C4-C5 160°; O1-C2-C14-C15 94°; C17-C18-C19-C20 171°; C18-C19-C20-O21 -176°; C2 on C14 equatorial; C19 on C18 equatorial | 11.7 |
| 5 | O1-C2-O3-C4 -5°; C2-O3-C4-C5 162°; O1-C2-C14-C15 121°; C17-C18-C19-C20 -51°; C18-C19-C20-O21 -63°; hydrogen bond O21-H···O1 1.96 Å; hydrogen bond N22-H···O21 2.23 Å | 19.3 |

O=C(O[C@H]1Cc2scnc2CCS1)[C@@H]1CCC[C@@H](CCO)N1

| conformer | shape | ΔE (kJ/mol) |
| --- | --- | --- |
| 1 | O1-C2-O3-C4 2°; C2-O3-C4-C5 -66°; O1-C2-C14-C15 -83°; C17-C18-C19-C20 -173°; C18-C19-C20-O21 -68°; C2 on C14 equatorial; C19 on C18 axial; hydrogen bond O21-H···N22 1.97 Å | 0.0 |
| 2 | O1-C2-O3-C4 -5°; C2-O3-C4-C5 76°; O1-C2-C14-C15 -25°; C17-C18-C19-C20 -158°; C18-C19-C20-O21 -63°; hydrogen bond O21-H···N9 2.17 Å; hydrogen bond N22-H···O21 2.25 Å | 0.4 |
| 3 | O1-C2-O3-C4 6°; C2-O3-C4-C5 78°; O1-C2-C14-C15 -26°; C17-C18-C19-C20 -173°; C18-C19-C20-O21 60°; C2 on C14 axial; C19 on C18 equatorial | 6.5 |
| 4 | O1-C2-O3-C4 -5°; C2-O3-C4-C5 150°; O1-C2-C14-C15 139°; C17-C18-C19-C20 180°; C18-C19-C20-O21 -71°; hydrogen bond O21-H···N22 1.96 Å | 14.6 |
| 5 | O1-C2-O3-C4 -1°; C2-O3-C4-C5 83°; O1-C2-C14-C15 143°; C17-C18-C19-C20 -69°; C18-C19-C20-O21 -58°; C2 on C14 equatorial; C19 on C18 axial | 16.8 |

O=C(O[C@H]1N[C@H](Cl)Cc2nccc(CO)c21)c1cc(F)ccn1

| conformer | shape | ΔE (kJ/mol) |
| --- | --- | --- |
| 1 | O1-C2-O3-C4 -6°; C2-O3-C4-N5 68°; C12-C13-C14-O15 79°; C13-C14-O15-H33 76°; O1-C2-C17-C18 -13°; hydrogen bond N5-H···O1 2.27 Å; hydrogen bond O15-H···N23 2.06 Å | 0.0 |
| 2 | O1-C2-O3-C4 -20°; C2-O3-C4-N5 78°; C12-C13-C14-O15 141°; C13-C14-O15-H33 -51°; O1-C2-C17-C18 -26°; hydrogen bond O15-H···N23 2.18 Å | 19.1 |
| 3 | O1-C2-O3-C4 -5°; C2-O3-C4-N5 73°; C12-C13-C14-O15 -18°; C13-C14-O15-H33 -68°; O1-C2-C17-C18 -7° | 23.8 |
| 4 | O1-C2-O3-C4 10°; C2-O3-C4-N5 118°; C12-C13-C14-O15 98°; C13-C14-O15-H33 102°; O1-C2-C17-C18 11°; hydrogen bond O15-H···O1 1.93 Å | 31.2 |
| 5 | O1-C2-O3-C4 -1°; C2-O3-C4-N5 71°; C12-C13-C14-O15 -116°; C13-C14-O15-H33 60°; O1-C2-C17-C18 -174° | 31.6 |